Computed geometry and vibrations (isolated molecules, Å, at the energy minimum)

**CC(=O)/C=C\CC(C)C, C8H14O**

Harmonic vibrations (cm^-1): 37, 58, 69, 121, 168, 214, 235, 258, 311, 339, 376, 419, 439, 477, 613, 674, 742, 845, 853, 896, 932, 965, 974, 992, 1017, 1025, 1046, 1152, 1154, 1200, 1211, 1250, 1289, 1315, 1367, 1377, 1391, 1406, 1420, 1450, 1474, 1484, 1486, 1496, 1501, 1510, 1517, 1667, 1746, 3023, 3025, 3028, 3042, 3053, 3094, 3101, 3109, 3110, 3112, 3113, 3144, 3166, 3170
Zero-point energy: 533.8 kJ/mol
Entropy at 298.15 K (vibrations below 60 cm^-1 counted as 60): 430.1 J/(mol K)
Rotational constants (GHz): 3.134, 0.846, 0.746

23
CC(=O)/C=C\CC(C)C C8H14O
C -1.6085 2.0894 2.7024
C -1.1232 1.1692 1.6108
O -1.8361 0.8709 0.6703
C 0.2637 0.6698 1.7644
C 0.8064 -0.3410 1.0676
C 0.1522 -1.1447 -0.0112
C 0.3137 -0.5135 -1.4023
C 1.7809 -0.3698 -1.7862
C -0.4375 -1.3433 -2.4330
H -1.5458 1.5897 3.6693
H -2.6322 2.3888 2.5041
H -0.9678 2.9705 2.7538
H 0.8594 1.1517 2.5302
H 1.8334 -0.5953 1.3068
H -0.9112 -1.2478 0.1954
H 0.6005 -2.1419 -0.0304
H -0.1412 0.4783 -1.3559
H 2.2735 -1.3449 -1.7915
H 2.3173 0.2762 -1.0913
H 1.8807 0.0582 -2.7837
H -1.4910 -1.4342 -2.1698
H -0.0150 -2.3483 -2.4986
H -0.3719 -0.8880 -3.4213

**CC(=O)/C=C/CC(F)(F)F, C6H7F3O**

Harmonic vibrations (cm^-1): 33, 57, 77, 138, 148, 191, 251, 287, 370, 402, 509, 537, 544, 553, 592, 667, 807, 820, 876, 942, 1010, 1014, 1049, 1087, 1149, 1189, 1272, 1285, 1293, 1330, 1335, 1400, 1404, 1475, 1479, 1489, 1703, 1743, 3049, 3067, 3121, 3132, 3168, 3174, 3181
Zero-point energy: 325.4 kJ/mol
Entropy at 298.15 K (vibrations below 60 cm^-1 counted as 60): 425.0 J/(mol K)
Rotational constants (GHz): 3.230, 0.535, 0.511

17
CC(=O)/C=C/CC(F)(F)F C6H7F3O
C -0.0857 1.7866 2.0376
C 0.3864 2.1126 0.6440
O 0.8786 3.1909 0.3754
C 0.2456 1.0941 -0.4240
C -0.3019 -0.1107 -0.2473
C -0.4501 -1.1142 -1.3458
C 0.2169 -2.4244 -1.0112
F -0.2895 -2.9624 0.1069
F 1.5311 -2.2821 -0.8212
F 0.0480 -3.3148 -1.9930
H -1.1555 1.5787 2.0379
H 0.1197 2.6340 2.6830
H 0.4247 0.9028 2.4187
H 0.6229 1.4022 -1.3917
H -0.6731 -0.4027 0.7274
H -0.0156 -0.7498 -2.2743
H -1.5024 -1.3408 -1.5224

**CC(=O)/C=C\CC(F)(F)F, C6H7F3O**

Harmonic vibrations (cm^-1): 13, 56, 109, 116, 130, 186, 287, 321, 362, 403, 468, 535, 561, 585, 633, 708, 720, 836, 889, 926, 986, 1006, 1046, 1060, 1126, 1191, 1215, 1262, 1289, 1299, 1392, 1395, 1443, 1461, 1476, 1484, 1674, 1750, 3043, 3085, 3112, 3128, 3167, 3169, 3186
Zero-point energy: 324.7 kJ/mol
Entropy at 298.15 K (vibrations below 60 cm^-1 counted as 60): 422.6 J/(mol K)
Rotational constants (GHz): 3.310, 0.574, 0.539

17
CC(=O)/C=C\CC(F)(F)F C6H7F3O
C -2.5489 1.2920 -1.2616
C -1.1867 0.9519 -0.7190
O -0.2835 1.7674 -0.6911
C -1.0080 -0.4343 -0.2250
C 0.1273 -0.9023 0.3094
C 1.3917 -0.1196 0.4983
C 2.4576 -0.9466 1.1596
F 2.0759 -1.3792 2.3700
F 2.7646 -2.0351 0.4387
F 3.5838 -0.2483 1.3238
H -2.5830 2.3381 -1.5468
H -2.7647 0.6647 -2.1274
H -3.3129 1.0813 -0.5130
H -1.8582 -1.0989 -0.3059
H 0.1419 -1.9344 0.6370
H 1.7815 0.2366 -0.4540
H 1.2215 0.7667 1.1071

**CC(=O)/C=C\CC(N)=O, C6H9NO2**

Harmonic vibrations (cm^-1): 45, 68, 115, 134, 162, 197, 322, 353, 424, 448, 459, 544, 594, 662, 673, 737, 766, 855, 902, 949, 993, 1015, 1038, 1054, 1139, 1204, 1222, 1270, 1303, 1382, 1395, 1447, 1473, 1484, 1486, 1633, 1665, 1737, 1771, 3045, 3087, 3115, 3148, 3162, 3169, 3180, 3548, 3710
Zero-point energy: 384.5 kJ/mol
Entropy at 298.15 K (vibrations below 60 cm^-1 counted as 60): 406.6 J/(mol K)
Rotational constants (GHz): 3.709, 0.927, 0.800

18
CC(=O)/C=C\CC(N)=O C6H9NO2
C 1.5891 -0.1060 2.4902
C 0.8286 0.1133 1.2110
O 0.7491 1.2226 0.7070
C 0.2116 -1.0905 0.6127
C -0.8273 -1.0949 -0.2360
C -1.5687 0.0934 -0.7641
C -1.0494 0.4388 -2.1587
N 0.0036 1.2879 -2.1552
O -1.5465 -0.0267 -3.1657
H 0.9502 -0.5886 3.2295
H 1.9566 0.8411 2.8708
H 2.4272 -0.7780 2.3016
H 0.6182 -2.0401 0.9378
H -1.1776 -2.0572 -0.5895
H -1.4544 0.9490 -0.1038
H -2.6201 -0.1568 -0.8790
H 0.4652 1.4677 -3.0277
H 0.4446 1.5250 -1.2808

**CC(=O)/C=C/CC1CCC1, C9H14O**

Harmonic vibrations (cm^-1): 34, 50, 76, 140, 148, 156, 202, 239, 318, 397, 411, 528, 546, 570, 631, 762, 787, 807, 848, 896, 914, 938, 967, 984, 1007, 1010, 1048, 1050, 1067, 1128, 1156, 1200, 1214, 1257, 1260, 1264, 1274, 1280, 1289, 1317, 1322, 1344, 1394, 1397, 1479, 1482, 1485, 1488, 1492, 1518, 1693, 1736, 3020, 3038, 3048, 3052, 3056, 3069, 3074, 3115, 3118, 3119, 3134, 3146, 3164, 3170
Zero-point energy: 552.2 kJ/mol
Entropy at 298.15 K (vibrations below 60 cm^-1 counted as 60): 433.7 J/(mol K)
Rotational constants (GHz): 3.395, 0.499, 0.488

24
CC(=O)/C=C/CC1CCC1 C9H14O
C 3.0338 1.4118 1.7954
C 1.6451 1.9257 2.0884
O 1.4080 2.5437 3.1097
C 0.5610 1.6677 1.1174
C 0.7173 1.0001 -0.0312
C -0.3814 0.7098 -0.9997
C -0.6400 -0.7828 -1.1193
C -1.2570 -1.5256 0.0872
C -2.0763 -2.3689 -0.9145
C -1.8409 -1.2615 -1.9648
H 3.6938 1.7116 2.6028
H 3.0274 0.3251 1.7127
H 3.4019 1.8134 0.8518
H -0.4047 2.0689 1.4017
H 1.6967 0.6061 -0.2850
H -1.2974 1.2125 -0.6818
H -0.1142 1.1060 -1.9838
H 0.2686 -1.2963 -1.4437
H -1.9007 -0.8534 0.6564
H -0.5885 -2.0404 0.7735
H -1.5501 -3.2836 -1.1824
H -3.1030 -2.6131 -0.6540
H -2.6416 -0.5213 -1.9407
H -1.6575 -1.5553 -2.9960

**CC(=O)/C=C\CC1CCC1, C9H14O**

Harmonic vibrations (cm^-1): 33, 56, 61, 126, 136, 152, 239, 265, 356, 405, 414, 459, 581, 634, 671, 742, 782, 808, 842, 897, 914, 938, 966, 978, 990, 1008, 1020, 1044, 1070, 1125, 1155, 1199, 1208, 1221, 1259, 1261, 1265, 1274, 1282, 1306, 1326, 1390, 1392, 1453, 1474, 1484, 1485, 1486, 1493, 1520, 1672, 1749, 3028, 3034, 3041, 3055, 3064, 3067, 3110, 3112, 3120, 3122, 3133, 3139, 3164, 3167
Zero-point energy: 552.8 kJ/mol
Entropy at 298.15 K (vibrations below 60 cm^-1 counted as 60): 432.7 J/(mol K)
Rotational constants (GHz): 2.802, 0.683, 0.620

24
CC(=O)/C=C\CC1CCC1 C9H14O
C -2.0267 0.5272 -3.2873
C -1.2872 0.5280 -1.9722
O -1.8811 0.6275 -0.9149
C 0.1867 0.3889 -2.0801
C 1.0836 0.6299 -1.1116
C 0.8311 1.0392 0.3024
C 1.0834 -0.1271 1.2483
C 0.7453 0.0533 2.7447
C 0.2552 -1.4113 2.7594
C 0.1072 -1.3255 1.2242
H -1.8769 -0.4297 -3.7895
H -3.0856 0.6899 -3.1153
H -1.6283 1.3009 -3.9438
H 0.5541 0.1021 -3.0583
H 2.1282 0.4889 -1.3741
H 1.5148 1.8537 0.5578
H -0.1905 1.3878 0.4277
H 2.1110 -0.4854 1.1435
H -0.0885 0.7459 2.8635
H 1.5485 0.3386 3.4213
H 1.0569 -2.0916 3.0433
H -0.6320 -1.6438 3.3432
H 0.3797 -2.1962 0.6312
H -0.8890 -0.9907 0.9365